Computed conformers (isolated molecules, atoms numbered as in the SMILES, hydrogens last, from a machine-learned potential, ±0.4 kJ/mol)

CO[C@@H]1CCCOC[C@@H]1[C@H](C)C(C)C

| conformer | shape | relative energy (kJ/mol) |
| --- | --- | --- |
| 1 | C1-O2-C3-C4 -72°; C8-C9-C10-C11 -63°; C9-C10-C12-C13 -49° | 0.0 |
| 2 | C1-O2-C3-C4 -74°; C8-C9-C10-C11 -98°; C9-C10-C12-C13 58° | 3.5 |
| 3 | C1-O2-C3-C4 -70°; C8-C9-C10-C11 -91°; C9-C10-C12-C13 58° | 3.9 |
| 4 | C1-O2-C3-C4 -66°; C8-C9-C10-C11 174°; C9-C10-C12-C13 -171° | 5.2 |
| 5 | C1-O2-C3-C4 -70°; C8-C9-C10-C11 -174°; C9-C10-C12-C13 42° | 7.3 |

CO[C@@H]1CCCOC[C@H]1[C@@H](C)C(C)C

| conformer | shape | relative energy (kJ/mol) |
| --- | --- | --- |
| 1 | C1-O2-C3-C4 -83°; C8-C9-C10-C11 74°; C9-C10-C12-C13 170° | 0.0 |
| 2 | C1-O2-C3-C4 -78°; C8-C9-C10-C11 88°; C9-C10-C12-C13 -171° | 1.6 |
| 3 | C1-O2-C3-C4 -85°; C8-C9-C10-C11 78°; C9-C10-C12-C13 49° | 2.2 |
| 4 | C1-O2-C3-C4 -77°; C8-C9-C10-C11 116°; C9-C10-C12-C13 62° | 5.5 |
| 5 | C1-O2-C3-C4 -70°; C8-C9-C10-C11 74°; C9-C10-C12-C13 44° | 8.2 |

CC(=O)NC/C=C/c1cccc(NC(C)=O)c1

| conformer | shape | relative energy (kJ/mol) |
| --- | --- | --- |
| 1 | C1-C2-N4-C5 -179°; C2-N4-C5-C6 128°; N4-C5-C6-C7 121°; C6-C7-C8-C9 -175°; C11-C12-N13-C14 -179° | 0.0 |
| 2 | C1-C2-N4-C5 177°; C2-N4-C5-C6 -99°; N4-C5-C6-C7 -120°; C6-C7-C8-C9 13°; C11-C12-N13-C14 179° | 0.3 |
| 3 | C1-C2-N4-C5 -176°; C2-N4-C5-C6 96°; N4-C5-C6-C7 120°; C6-C7-C8-C9 -13°; C11-C12-N13-C14 175° | 0.3 |
| 4 | C1-C2-N4-C5 176°; C2-N4-C5-C6 -92°; N4-C5-C6-C7 -122°; C6-C7-C8-C9 -9°; C11-C12-N13-C14 179° | 0.6 |
| 5 | C1-C2-N4-C5 -176°; C2-N4-C5-C6 95°; N4-C5-C6-C7 -9°; C6-C7-C8-C9 165°; C11-C12-N13-C14 179° | 1.7 |

CCO[C@@H]1CC[C@@H](C)CCC[C@]1(CCO)Sc1ccc(Cl)o1

| conformer | shape | relative energy (kJ/mol) |
| --- | --- | --- |
| 1 | C1-C2-O3-C4 -178°; C2-O3-C4-C5 -77°; C11-C12-C13-C14 168°; C12-C13-C14-O15 63°; C13-C14-O15-H47 -66°; hydrogen bond O15-H···O3 2.10 Å | 0.0 |
| 2 | C1-C2-O3-C4 178°; C2-O3-C4-C5 -80°; C11-C12-C13-C14 -57°; C12-C13-C14-O15 178°; C13-C14-O15-H47 176° | 5.3 |
| 3 | C1-C2-O3-C4 179°; C2-O3-C4-C5 -78°; C11-C12-C13-C14 -48°; C12-C13-C14-O15 -77°; C13-C14-O15-H47 56° | 10.4 |
| 4 | C1-C2-O3-C4 72°; C2-O3-C4-C5 -104°; C11-C12-C13-C14 -52°; C12-C13-C14-O15 -177°; C13-C14-O15-H47 69° | 10.7 |
| 5 | C1-C2-O3-C4 176°; C2-O3-C4-C5 -91°; C11-C12-C13-C14 -169°; C12-C13-C14-O15 126°; C13-C14-O15-H47 176° | 20.5 |

CCO[C@@H]1CC[C@H](C)CCC[C@@]1(CCO)Sc1ccc(Cl)o1

| conformer | shape | relative energy (kJ/mol) |
| --- | --- | --- |
| 1 | C1-C2-O3-C4 -178°; C2-O3-C4-C5 -91°; C11-C12-C13-C14 176°; C12-C13-C14-O15 76°; C13-C14-O15-H47 -72°; hydrogen bond O15-H···O3 1.87 Å | 0.0 |
| 2 | C1-C2-O3-C4 72°; C2-O3-C4-C5 -96°; C11-C12-C13-C14 40°; C12-C13-C14-O15 69°; C13-C14-O15-H47 -48° | 22.1 |
| 3 | C1-C2-O3-C4 -176°; C2-O3-C4-C5 -76°; C11-C12-C13-C14 50°; C12-C13-C14-O15 177°; C13-C14-O15-H47 -61° | 22.5 |
| 4 | C1-C2-O3-C4 -175°; C2-O3-C4-C5 -74°; C11-C12-C13-C14 48°; C12-C13-C14-O15 180°; C13-C14-O15-H47 -63° | 25.0 |
| 5 | C1-C2-O3-C4 -170°; C2-O3-C4-C5 -64°; C11-C12-C13-C14 -173°; C12-C13-C14-O15 -171°; C13-C14-O15-H47 -176° | 25.4 |

CCO[C@@H]1CC[C@H](C)CCC[C@]1(CCO)Sc1ccc(Cl)o1

| conformer | shape | relative energy (kJ/mol) |
| --- | --- | --- |
| 1 | C1-C2-O3-C4 118°; C2-O3-C4-C5 -71°; C11-C12-C13-C14 170°; C12-C13-C14-O15 67°; C13-C14-O15-H47 -58° | 0.0 |
| 2 | C1-C2-O3-C4 -86°; C2-O3-C4-C5 -87°; C11-C12-C13-C14 -80°; C12-C13-C14-O15 53°; C13-C14-O15-H47 -82° | 0.9 |
| 3 | C1-C2-O3-C4 70°; C2-O3-C4-C5 -117°; C11-C12-C13-C14 54°; C12-C13-C14-O15 174°; C13-C14-O15-H47 174° | 6.0 |
| 4 | C1-C2-O3-C4 -168°; C2-O3-C4-C5 -66°; C11-C12-C13-C14 72°; C12-C13-C14-O15 -69°; C13-C14-O15-H47 -174° | 6.0 |
| 5 | C1-C2-O3-C4 -63°; C2-O3-C4-C5 -53°; C11-C12-C13-C14 170°; C12-C13-C14-O15 69°; C13-C14-O15-H47 -54° | 8.5 |